Calculated enthalpies of isomers (isolated molecules, 298.15 K)

C8H9F3O3 (±0.2 kcal/mol):

{"isomer": "C=C/C=C(\\OC(F)(F)F)C(=O)CCO", "enthalpy_above_the_lowest_of_these_kcal_per_mol": 0.0}
{"isomer": "C=C/C=C(/OC(F)(F)F)C(=O)CCO", "enthalpy_above_the_lowest_of_these_kcal_per_mol": 1.4}

C17H34N2O2Si (±0.3 kcal/mol):

{"isomer": "COC[Si@](C)(C/C=N/O)[C@]12CC[C@H](C(C)(C)C)C[C@H]1CCN2", "enthalpy_above_the_lowest_of_these_kcal_per_mol": 0.0}
{"isomer": "COC[Si@](C)(C/C=N/O)[C@@]12CC[C@@H](C(C)(C)C)C[C@@H]1CCN2", "enthalpy_above_the_lowest_of_these_kcal_per_mol": 4.0}
{"isomer": "COC[Si@](C)(C/C=N/O)[C@]12CC[C@@H](C(C)(C)C)C[C@@H]1CCN2", "enthalpy_above_the_lowest_of_these_kcal_per_mol": 9.9}
{"isomer": "COC[Si@](C)(C/C=N/O)[C@@]12CC[C@H](C(C)(C)C)C[C@H]1CCN2", "enthalpy_above_the_lowest_of_these_kcal_per_mol": 10.6}

C13H11F3N2O4 (±0.9 kcal/mol):

{"isomer": "C[C@H](Cc1onnc1OC(F)(F)F)c1cccc(C(=O)O)c1", "enthalpy_above_the_lowest_of_these_kcal_per_mol": 0.0}
{"isomer": "C#C[C@]1(OC(F)(F)F)Cc2cc(C(=O)OC)nnc2[C@H](C)O1", "enthalpy_above_the_lowest_of_these_kcal_per_mol": 39.3}
{"isomer": "O=[N+]([O-])[C@H]1C[C@]1(C#Cc1ccccn1)[C@@H](CO)OC(F)(F)F", "enthalpy_above_the_lowest_of_these_kcal_per_mol": 97.3}

C13H11F (±0.2 kcal/mol):

{"isomer": "C#CCC(=C)/C=C/c1ccc(F)cc1", "enthalpy_above_the_lowest_of_these_kcal_per_mol": 0.0}
{"isomer": "C#CCC(=C)/C=C\\c1ccc(F)cc1", "enthalpy_above_the_lowest_of_these_kcal_per_mol": 5.5}

C21H35NO2 (±1 kcal/mol):

{"isomer": "CC(C)(CC(=O)[C@H]1CC[C@H]2CC[C@@H]3NCC[C@@H]3[C@@H]2O1)C1CCCC1", "enthalpy_above_the_lowest_of_these_kcal_per_mol": 0.0}
{"isomer": "CCO[C@H]1C[C@H](CCCc2cccc(O)c2)N[C@H](C(C)C)[C@@H](C)C1", "enthalpy_above_the_lowest_of_these_kcal_per_mol": 3.2}
{"isomer": "C#C[C@]1(C(C)(C)C)C[C@@H](C[C@H]2CCC[C@H]2NC(C)=O)C[C@@H](OC)C1", "enthalpy_above_the_lowest_of_these_kcal_per_mol": 24.0}
{"isomer": "CC[C@]1(CC2CCC2)CC[C@@H]1CCc1oc(CNC)cc1CCO", "enthalpy_above_the_lowest_of_these_kcal_per_mol": 50.7}

C8H14O2 (±0.2 kcal/mol):

{"isomer": "C=CCOC/C=C/CCO", "enthalpy_above_the_lowest_of_these_kcal_per_mol": 0.0}
{"isomer": "C=CCOC/C=C\\CCO", "enthalpy_above_the_lowest_of_these_kcal_per_mol": 0.3}